Enthalpies of isomers (computed, isolated molecules, 298.15 K)

**C5H9ClN2O3 (±2 kJ/mol)**

{"isomer": "CC(=O)NCNC(=O)OCCl", "relative_enthalpy_kj_per_mol": 0.0}
{"isomer": "N[C@H](CCl)C(=O)NCC(=O)O", "relative_enthalpy_kj_per_mol": 1.4}
{"isomer": "CC(=O)O[C@H](N)C(=O)NCCl", "relative_enthalpy_kj_per_mol": 25.5}
{"isomer": "COC(=O)CNC(=O)[C@H](N)Cl", "relative_enthalpy_kj_per_mol": 42.0}
{"isomer": "COC(=O)[C@H](N)C(=O)NCCl", "relative_enthalpy_kj_per_mol": 53.6}
{"isomer": "CN(CCCl)C(=O)C[N+](=O)[O-]", "relative_enthalpy_kj_per_mol": 360.2}

**C10H12N2O2 (±1 kJ/mol)**

{"isomer": "COc1ccc([C@H]2NC(=O)[C@@H]2N)cc1", "relative_enthalpy_kj_per_mol": 0.0}
{"isomer": "COc1ccc([C@H]2NC(=O)[C@H]2N)cc1", "relative_enthalpy_kj_per_mol": 0.3}

**C8H11Br (±0.8 kJ/mol)**

{"isomer": "C#C[C@H]1CCCC[C@@H]1Br", "relative_enthalpy_kj_per_mol": 0.0}
{"isomer": "C#C[C@H]1CCCC[C@H]1Br", "relative_enthalpy_kj_per_mol": 2.2}

**C8H9NO (±1.9 kJ/mol)**

{"isomer": "CC(=O)c1cnccc1C", "relative_enthalpy_kj_per_mol": 0.0}
{"isomer": "3-(2-oxopropyl)pyridine, CC(=O)Cc1cccnc1", "relative_enthalpy_kj_per_mol": 10.4}
{"isomer": "Nc1ccc(/C=C\\O)cc1", "relative_enthalpy_kj_per_mol": 32.2}
{"isomer": "c1cc2c(cn1)COCC2", "relative_enthalpy_kj_per_mol": 39.7}
{"isomer": "O/C=C/Cc1ccncc1", "relative_enthalpy_kj_per_mol": 72.0}
{"isomer": "Oc1ccc(C2CC2)nc1", "relative_enthalpy_kj_per_mol": 90.1}

**C10H8FNO (±2 kJ/mol)**

{"isomer": "N#Cc1ccc(C[C@H](F)C=O)cc1", "relative_enthalpy_kj_per_mol": 0.0}
{"isomer": "C#C[C@H](F)NC(=O)c1ccccc1", "relative_enthalpy_kj_per_mol": 85.6}
{"isomer": "C#CCNC(=O)c1cccc(F)c1", "relative_enthalpy_kj_per_mol": 89.1}
{"isomer": "C#CC[C@H](N=O)c1ccc(F)cc1", "relative_enthalpy_kj_per_mol": 339.0}

**C7H7N3O4 (±1 kJ/mol)**

{"isomer": "CC(=O)O/N=C/c1nnoc1C(C)=O", "relative_enthalpy_kj_per_mol": 0.0}
{"isomer": "CC(=O)O/N=C\\c1nnoc1C(C)=O", "relative_enthalpy_kj_per_mol": 4.0}

**C15H17FN4O3S (±1.4 kJ/mol)**

{"isomer": "CC[C@]1(/N=C/c2csnc2COc2c[nH]cn2)[C@@H]2O[C@@H]2O[C@]1(C)F", "relative_enthalpy_kj_per_mol": 0.0}
{"isomer": "CC[C@]1(/N=C/c2csnc2COc2c[nH]cn2)[C@H]2O[C@H]2O[C@]1(C)F", "relative_enthalpy_kj_per_mol": 2.9}
{"isomer": "CC[C@]1(/N=C/c2csnc2COc2c[nH]cn2)[C@@H]2O[C@@H]2O[C@@]1(C)F", "relative_enthalpy_kj_per_mol": 5.9}
{"isomer": "CC[C@]1(/N=C\\c2csnc2COc2c[nH]cn2)[C@H]2O[C@H]2O[C@]1(C)F", "relative_enthalpy_kj_per_mol": 32.0}

**C11H15N7O3 (±1.3 kJ/mol)**

{"isomer": "CO/C=C(\\CCO)n1nnc(NC(=O)c2cc(C)[nH]n2)n1", "relative_enthalpy_kj_per_mol": 0.0}
{"isomer": "CO/C=C(/CCO)n1nnc(NC(=O)c2cc(C)[nH]n2)n1", "relative_enthalpy_kj_per_mol": 6.9}